Conformers, calculated (isolated molecules, atoms numbered as in the SMILES, hydrogens last, from a machine-learned potential, ±0.1 kcal/mol):

**O[C@@H](Cc1ccco1)[C@@H](O)c1ccc(F)cc1**

{"conformer": "1", "shape": "H18-O1-C2-C3 -45°; O1-C2-C3-C4 68°; C2-C3-C4-C5 124°; O1-C2-C9-O10 51°; C2-C9-O10-H26 -40°; hydrogen bond O10-H···O1 2.14 Å", "delta_e_kcal_per_mol": 0.00}
{"conformer": "2", "shape": "H18-O1-C2-C3 -171°; O1-C2-C3-C4 -160°; C2-C3-C4-C5 -123°; O1-C2-C9-O10 60°; C2-C9-O10-H26 179°; hydrogen bond O1-H···O10 2.20 Å", "delta_e_kcal_per_mol": 1.15}
{"conformer": "3", "shape": "H18-O1-C2-C3 170°; O1-C2-C3-C4 -177°; C2-C3-C4-C5 -114°; O1-C2-C9-O10 -54°; C2-C9-O10-H26 37°; hydrogen bond O10-H···O1 2.19 Å", "delta_e_kcal_per_mol": 1.29}
{"conformer": "4", "shape": "H18-O1-C2-C3 68°; O1-C2-C3-C4 62°; C2-C3-C4-C5 -38°; O1-C2-C9-O10 56°; C2-C9-O10-H26 -46°; hydrogen bond O10-H···O1 2.15 Å", "delta_e_kcal_per_mol": 2.74}

**CNc1ccccc1/C=N/c1nc(C=O)cc(CO)n1**

{"conformer": "1", "shape": "C1-N2-C3-C4 2°; C7-C8-C9-N10 -179°; C9-N10-C11-N12 26°; N12-C13-C14-O15 -180°; C16-C17-C18-O19 179°; hydrogen bond N2-H···N10 1.90 Å; hydrogen bond O19-H···N20 1.99 Å", "delta_e_kcal_per_mol": 0.00}
{"conformer": "2", "shape": "C1-N2-C3-C4 -3°; C7-C8-C9-N10 180°; C9-N10-C11-N12 156°; N12-C13-C14-O15 -180°; C16-C17-C18-O19 177°; hydrogen bond N2-H···N10 1.90 Å; hydrogen bond O19-H···N20 2.00 Å", "delta_e_kcal_per_mol": 0.43}
{"conformer": "3", "shape": "C1-N2-C3-C4 -2°; C7-C8-C9-N10 180°; C9-N10-C11-N12 -18°; N12-C13-C14-O15 179°; C16-C17-C18-O19 2°; hydrogen bond N2-H···N10 1.89 Å", "delta_e_kcal_per_mol": 1.92}

**CNc1ccccc1/C=N\c1nc(C=O)cc(CO)n1**

{"conformer": "1", "shape": "C1-N2-C3-C4 -22°; C7-C8-C9-N10 128°; C9-N10-C11-N12 -66°; N12-C13-C14-O15 179°; C16-C17-C18-O19 169°; hydrogen bond N2-H···N20 2.29 Å; hydrogen bond O19-H···N20 2.05 Å", "delta_e_kcal_per_mol": 0.00}
{"conformer": "2", "shape": "C1-N2-C3-C4 21°; C7-C8-C9-N10 -126°; C9-N10-C11-N12 -117°; N12-C13-C14-O15 178°; C16-C17-C18-O19 179°; hydrogen bond N2-H···N12 2.29 Å; hydrogen bond O19-H···N20 2.00 Å", "delta_e_kcal_per_mol": 0.39}
{"conformer": "3", "shape": "C1-N2-C3-C4 114°; C7-C8-C9-N10 -46°; C9-N10-C11-N12 119°; N12-C13-C14-O15 -179°; C16-C17-C18-O19 -178°; hydrogen bond O19-H···N20 1.98 Å", "delta_e_kcal_per_mol": 2.02}
{"conformer": "4", "shape": "C1-N2-C3-C4 -114°; C7-C8-C9-N10 43°; C9-N10-C11-N12 67°; N12-C13-C14-O15 -179°; C16-C17-C18-O19 -175°; hydrogen bond O19-H···N20 2.01 Å", "delta_e_kcal_per_mol": 2.18}

**CCn1c(NO)cc(NC)c1NC**

{"conformer": "1", "shape": "C1-C2-N3-C4 84°; N3-C4-N5-O6 89°; C4-N5-O6-H20 -131°; C7-C8-N9-C10 68°; C8-C11-N12-C13 97°", "delta_e_kcal_per_mol": 0.00}
{"conformer": "2", "shape": "C1-C2-N3-C4 95°; N3-C4-N5-O6 -88°; C4-N5-O6-H20 131°; C7-C8-N9-C10 -17°; C8-C11-N12-C13 -71°", "delta_e_kcal_per_mol": 0.24}
{"conformer": "3", "shape": "C1-C2-N3-C4 86°; N3-C4-N5-O6 91°; C4-N5-O6-H20 -130°; C7-C8-N9-C10 9°; C8-C11-N12-C13 83°", "delta_e_kcal_per_mol": 0.54}
{"conformer": "4", "shape": "C1-C2-N3-C4 -84°; N3-C4-N5-O6 -89°; C4-N5-O6-H20 130°; C7-C8-N9-C10 19°; C8-C11-N12-C13 -64°", "delta_e_kcal_per_mol": 0.70}
{"conformer": "5", "shape": "C1-C2-N3-C4 85°; N3-C4-N5-O6 85°; C4-N5-O6-H20 42°; C7-C8-N9-C10 11°; C8-C11-N12-C13 82°", "delta_e_kcal_per_mol": 1.29}

**C[C@@H]1CCCCc2[nH]cnc21**

{"conformer": "1", "shape": "differs in other angles", "delta_e_kcal_per_mol": 0.00}
{"conformer": "2", "shape": "differs in other angles", "delta_e_kcal_per_mol": 0.06}
{"conformer": "3", "shape": "differs in other angles", "delta_e_kcal_per_mol": 1.15}
{"conformer": "4", "shape": "differs in other angles", "delta_e_kcal_per_mol": 1.98}

**C[C@@H]1OCC[C@@H]1[Si](C)(C)C**

{"conformer": "1", "shape": "C5-C6-Si7-C8 68°", "delta_e_kcal_per_mol": 0.00}
{"conformer": "2", "shape": "C5-C6-Si7-C8 58°", "delta_e_kcal_per_mol": 0.96}